Calculated conformers (gas phase, atoms numbered as in the SMILES, hydrogens last, ±0.1 kcal/mol):

**O=C1OC[C@H](O)[C@@H]1F**

{"conformer": "1", "shape": "C4-C5-O6-H12 -155°", "relative_energy_kcal_per_mol": 0.00}
{"conformer": "2", "shape": "C4-C5-O6-H12 -74°", "relative_energy_kcal_per_mol": 1.06}
{"conformer": "3", "shape": "C4-C5-O6-H12 72°", "relative_energy_kcal_per_mol": 3.56}
{"conformer": "4", "shape": "C4-C5-O6-H12 83°", "relative_energy_kcal_per_mol": 4.17}

**O=C1OC[C@H](O)[C@H]1OC(F)(F)F**

{"conformer": "1", "shape": "C4-C5-O6-H16 176°; C5-C7-O8-C9 -91°; C7-O8-C9-F10 -178°", "relative_energy_kcal_per_mol": 0.00}
{"conformer": "2", "shape": "C4-C5-O6-H16 173°; C5-C7-O8-C9 -134°; C7-O8-C9-F10 64°", "relative_energy_kcal_per_mol": 0.50}
{"conformer": "3", "shape": "C4-C5-O6-H16 179°; C5-C7-O8-C9 -100°; C7-O8-C9-F10 176°", "relative_energy_kcal_per_mol": 1.67}
{"conformer": "4", "shape": "C4-C5-O6-H16 60°; C5-C7-O8-C9 -101°; C7-O8-C9-F10 178°", "relative_energy_kcal_per_mol": 2.15}